**Bonds broken and formed, calculated (isolated molecules, 298.15 K, bond dissociation enthalpies in kJ/mol, ±2 kJ/mol)**

O=C(O)c1cc(C2CC2)ccn1 + OO -> Oc1cc(C2CC2)ccn1 + O=C(O)O
Broken: C-C in O=C(O)c1cc(C2CC2)ccn1 433, O-O in OO 210
Formed: C-O in Oc1cc(C2CC2)ccn1 482, C-O in O=C(O)O 465
ΔH = 643 - 947 = -304 kJ/mol